Calculated isomers (isolated molecules, 298.15 K, ±0.011 eV):

C13H13NO2S

| isomer | ΔH relative to the lowest isomer listed (eV) |
| --- | --- |
| CS/C=C/C=C/C=C\c1ccc([N+](=O)[O-])cc1 | 0.173 |
| CS/C=C/C=C\C=C/c1ccc([N+](=O)[O-])cc1 | 0.172 |
| CS/C=C/C=C\C=C\c1ccc([N+](=O)[O-])cc1 | 0.126 |
| CS/C=C/C=C/C=C/c1ccc([N+](=O)[O-])cc1 | 0.000 |

C10H22SSi

| isomer | ΔH relative to the lowest isomer listed (eV) |
| --- | --- |
| CS[C@H]1CC[C@@H]([Si](C)(C)C)CC1 | 0.103 |
| CS[C@H]1CC[C@H]([Si](C)(C)C)CC1 | 0.000 |